**Computed geometry of C[Si](C)(C)/C=C/C=N/c1ccco1, C10H15NOSi (isolated molecules, Å, at the energy minimum)**

28
C10H15NOSi
C 0.43 -2.54 -2.30
Si -1.03 -1.39 -2.21
C -2.59 -2.34 -1.86
C -1.22 -0.46 -3.82
C -0.76 -0.15 -0.84
C 0.27 -0.17 0.02
C 0.43 0.80 1.08
N 1.41 0.73 1.91
C 1.54 1.66 2.90
C 2.47 1.74 3.89
C 2.14 2.89 4.66
C 1.03 3.42 4.09
O 0.64 2.68 3.02
H 0.28 -3.27 -3.10
H 1.35 -2.00 -2.51
H 0.56 -3.10 -1.37
H -3.45 -1.68 -1.76
H -2.50 -2.91 -0.93
H -2.81 -3.05 -2.66
H -2.05 0.25 -3.76
H -0.32 0.10 -4.07
H -1.43 -1.14 -4.64
H -1.48 0.65 -0.71
H 1.05 -0.94 -0.03
H -0.32 1.59 1.15
H 3.29 1.06 4.02
H 2.65 3.28 5.52
H 0.42 4.28 4.32

Rotational constants (GHz): 2.210, 0.208, 0.203